## Tautomeric equilibria (calculated, gas phase, 298.15 K, ±0.4 kcal/mol)

tautomer A	tautomer B	ΔH (A to B) (kcal/mol)	ΔG (A to B) (kcal/mol)
N#Cc1ncc(CN)[nH]1	N#Cc1nc(CN)c[nH]1	1.2	0.9
N#Cc1ncc(CO)[nH]1	N#Cc1nc(CO)c[nH]1	-0.3	-0.3
N#Cc1ncc(Cc2ccccc2)[nH]1	N#Cc1nc(Cc2ccccc2)c[nH]1	0.5	0.5
N#Cc1ncc(Cl)[nH]1	N#Cc1nc(Cl)c[nH]1	-1.5	-1.5
N#Cc1ncc(N)[nH]1	N#Cc1nc(N)c[nH]1	-2.3	-2.1
N#CC1=NCC(=S)N1	N#Cc1nc(S)c[nH]1	-6.9	-7.8
N#Cc1ncc(S)[nH]1	N#Cc1nc(S)c[nH]1	0.4	-0.3
N#CC1=NC(=S)CN1	N#Cc1nc(S)c[nH]1	-14.4	-14.9
N#CC1=NCC(S)=N1	N#Cc1nc(S)c[nH]1	-12.2	-13.0
N=C(O)c1cnc(Br)[nH]1	NC(=O)c1c[nH]c(Br)n1	-14.6	-14.9
NC(O)=C1C=NC(Br)=N1	NC(=O)c1c[nH]c(Br)n1	-18.7	-19.0
NC(=O)C1C=NC(Br)=N1	NC(=O)c1c[nH]c(Br)n1	-19.0	-19.0
N=C(O)C1C=NC(C(=O)O)=N1	NC(=O)c1c[nH]c(C(=O)O)n1	-41.3	-41.5
N=C(O)C1=NC(C(=O)O)N=C1	NC(=O)c1c[nH]c(C(=O)O)n1	-37.6	-37.8
N=C(O)c1c[nH]c(C(=O)O)n1	NC(=O)c1c[nH]c(C(=O)O)n1	-12.5	-13.0
NC(=O)C1=NC(=C(O)O)N=C1	NC(=O)c1c[nH]c(C(=O)O)n1	-22.6	-22.6